Calculated vibrations (isolated molecules, harmonic)

CNC1(NC)C[C@H]2[C@@H](O1)[C@H](O)C[C@H]2C, C10H20N2O2

Frequencies (harmonic, cm-1): 49, 67, 82, 98, 152, 170, 194, 218, 232, 239, 252, 272, 288, 308, 345, 360, 423, 426, 506, 520, 546, 610, 630, 716, 727, 763, 789, 820, 838, 866, 890, 934, 953, 971, 999, 1027, 1037, 1051, 1063, 1080, 1086, 1112, 1124, 1148, 1158, 1165, 1177, 1187, 1193, 1210, 1214, 1250, 1283, 1284, 1293, 1330, 1334, 1345, 1361, 1368, 1382, 1392, 1418, 1428, 1450, 1456, 1468, 1484, 1494, 1500, 1505, 1507, 1510, 1520, 1533, 1542, 2980, 3024, 3025, 3033, 3048, 3055, 3075, 3078, 3081, 3092, 3098, 3103, 3105, 3108, 3124, 3134, 3140, 3540, 3552, 3845
Zero-point energy: 801.3 kJ/mol
Entropy at 298.15 K (vibrations below 60 cm^-1 counted as 60): 496.4 J/(mol K)
Rotational constants (GHz): 1.019, 0.523, 0.461

CNC1(NC)C[C@H]2[C@@H](O1)[C@H](O)C[C@@H]2C, C10H20N2O2

Frequencies (harmonic, cm-1): 24, 76, 110, 131, 140, 157, 192, 208, 232, 245, 255, 290, 308, 313, 361, 376, 383, 465, 473, 492, 534, 552, 590, 652, 750, 766, 781, 803, 842, 886, 920, 938, 961, 996, 1014, 1040, 1055, 1066, 1080, 1099, 1103, 1122, 1133, 1148, 1160, 1168, 1168, 1181, 1196, 1219, 1238, 1266, 1279, 1290, 1302, 1309, 1328, 1336, 1338, 1362, 1392, 1403, 1416, 1435, 1457, 1459, 1472, 1492, 1497, 1501, 1502, 1504, 1506, 1507, 1527, 1537, 3006, 3011, 3016, 3021, 3027, 3036, 3051, 3053, 3075, 3092, 3093, 3101, 3106, 3108, 3124, 3127, 3134, 3538, 3547, 3841
Zero-point energy: 801.0 kJ/mol
Entropy at 298.15 K (vibrations below 60 cm^-1 counted as 60): 492.9 J/(mol K)
Rotational constants (GHz): 1.087, 0.471, 0.390

CC(C)(C)c1nnc2cc([Si](C)(C)C)sc2n1, C12H19N3SSi

Frequencies (harmonic, cm-1): 16, 28, 39, 72, 88, 152, 155, 165, 170, 171, 171, 191, 192, 208, 228, 255, 266, 278, 280, 299, 325, 363, 369, 392, 407, 459, 491, 532, 547, 547, 633, 656, 681, 695, 696, 708, 710, 773, 774, 782, 826, 854, 864, 865, 870, 872, 921, 954, 960, 968, 993, 1049, 1054, 1096, 1153, 1180, 1218, 1247, 1256, 1292, 1292, 1299, 1328, 1362, 1395, 1401, 1420, 1442, 1456, 1458, 1460, 1469, 1469, 1477, 1482, 1490, 1496, 1506, 1506, 1509, 1532, 1547, 1555, 3028, 3028, 3031, 3032, 3033, 3041, 3105, 3107, 3110, 3111, 3114, 3117, 3118, 3118, 3118, 3127, 3131, 3134, 3216
Zero-point energy: 763.4 kJ/mol
Entropy at 298.15 K (vibrations below 60 cm^-1 counted as 60): 596.4 J/(mol K)
Rotational constants (GHz): 1.103, 0.172, 0.161

CN(C)CNC(=O)c1cccc(C2CC2)c1, C13H18N2O

Frequencies (harmonic, cm-1): 20, 31, 52, 60, 66, 126, 149, 159, 218, 241, 248, 274, 288, 331, 342, 384, 400, 405, 428, 472, 491, 552, 563, 603, 674, 705, 754, 760, 798, 818, 832, 858, 877, 903, 927, 947, 952, 993, 1015, 1041, 1052, 1059, 1066, 1070, 1075, 1110, 1123, 1125, 1135, 1169, 1194, 1197, 1207, 1212, 1238, 1245, 1295, 1312, 1323, 1338, 1349, 1398, 1422, 1443, 1472, 1476, 1476, 1493, 1498, 1507, 1510, 1519, 1520, 1524, 1563, 1632, 1657, 1735, 2951, 2964, 3012, 3078, 3082, 3089, 3126, 3135, 3145, 3148, 3174, 3177, 3181, 3195, 3201, 3231, 3245, 3662
Zero-point energy: 767.4 kJ/mol
Entropy at 298.15 K (vibrations below 60 cm^-1 counted as 60): 531.4 J/(mol K)
Rotational constants (GHz): 1.694, 0.200, 0.190

Cc1[nH]c2c(c1OCCP(C)C)[C@H](Br)CCC2, C13H21BrNOP

Frequencies (harmonic, cm-1): 18, 20, 36, 49, 71, 82, 117, 144, 155, 172, 182, 192, 207, 213, 218, 242, 254, 276, 306, 314, 341, 392, 426, 436, 469, 483, 540, 595, 632, 652, 653, 657, 703, 727, 755, 758, 809, 826, 849, 874, 875, 896, 926, 958, 963, 988, 989, 1014, 1025, 1059, 1068, 1095, 1100, 1146, 1175, 1192, 1210, 1216, 1229, 1245, 1259, 1283, 1313, 1315, 1325, 1331, 1335, 1372, 1386, 1404, 1410, 1423, 1444, 1467, 1470, 1477, 1477, 1482, 1489, 1491, 1497, 1499, 1512, 1518, 1532, 1594, 1664, 3007, 3008, 3018, 3019, 3022, 3023, 3024, 3048, 3062, 3064, 3085, 3088, 3100, 3104, 3107, 3109, 3121, 3121, 3125, 3128, 3673
Zero-point energy: 843.6 kJ/mol
Entropy at 298.15 K (vibrations below 60 cm^-1 counted as 60): 603.9 J/(mol K)
Rotational constants (GHz): 0.529, 0.182, 0.145

CC(=O)COC(=O)[C@H](O)F, C5H7FO4

Frequencies (harmonic, cm-1): 45, 53, 61, 98, 112, 202, 244, 296, 348, 372, 440, 459, 500, 571, 647, 692, 791, 837, 876, 941, 975, 1028, 1081, 1108, 1185, 1207, 1270, 1308, 1351, 1382, 1393, 1408, 1464, 1475, 1486, 1502, 1796, 1814, 3044, 3073, 3115, 3135, 3139, 3168, 3743
Zero-point energy: 330.4 kJ/mol
Entropy at 298.15 K (vibrations below 60 cm^-1 counted as 60): 431.3 J/(mol K)
Rotational constants (GHz): 3.239, 0.695, 0.650